Heats of reaction, computed (gas phase, 298.15 K, ±0.9 kcal/mol):

reaction: reaction enthalpy (kcal/mol) | Gibbs energy of reaction (kcal/mol)
CCC(C)(CCO)CC(=O)c1cc[nH]n1 ⇌ C=CC(C)(CC)CC(=O)c1cc[nH]n1 + water, O: 9.7 | -2.5
CCC(C)(CCO)CC(=O)c1cc[nH]n1 + nitric acid, O[N+](=O)[O-] ⇌ CCC(C)(CCO)CC(=O)c1cc([N+](=O)[O-])[nH]n1 + water, O: -22.5 | -21.9
CCC(C)(CCO)CC(=O)c1cc[nH]n1 + chlorine, ClCl ⇌ CCC(C)(CCO)CC(=O)c1n[nH]cc1Cl + hydrogen chloride, Cl: -22.6 | -21.3
CCC(C)(CCO)CC(=O)c1cc[nH]n1 + methanol, CO ⇌ CCC(C)(CCO)CC(O)(OC)c1cc[nH]n1: -1.7 | 10.9
CCC(C)(CCO)CC(=O)c1cc[nH]n1 + methane, C ⇌ CCC(=O)c1cc[nH]n1 + CCC(C)CCO: 5.6 | 0.5
CCC(C)(CCO)CC(=O)c1cc[nH]n1 + chlorine, ClCl ⇌ CCC(C)(CC(=O)c1cc[nH]n1)C(Cl)CO + hydrogen chloride, Cl: -29.7 | -29.5
CCC(C)(CCO)CC(=O)c1cc[nH]n1 + chlorine, ClCl ⇌ CCC(C)(CCO)CC(=O)c1cc(Cl)[nH]n1 + hydrogen chloride, Cl: -23.1 | -23.6
CCC(C)(CCO)CC(=O)c1cc[nH]n1 + hydrogen cyanide, C#N ⇌ CCC(C)(CCO)CC(O)(C#N)c1cc[nH]n1: -1.2 | 9.3